Reaction enthalpies from bond strengths, computed (isolated molecules, 298.15 K, bond dissociation enthalpies in kcal/mol, machine-learned potential, ±0.5 kcal/mol):

N#CC(N)(CCl)C(F)F + CCl → C + N#CC(N)(C(F)F)C(Cl)Cl; broken H-C in N#CC(N)(CCl)C(F)F 99.7, C-Cl in CCl 83.6; formed H-C in C 104.7, C-Cl in N#CC(N)(C(F)F)C(Cl)Cl 78.3; ΔH 183.3 - 183.0 = 0.3 kcal/mol

N#CC(N)(CCl)CC1CC1 + OO → N#CC(O)(CCl)CC1CC1 + NO; broken C-N in N#CC(N)(CCl)CC1CC1 78.6, O-O in OO 50.1; formed C-O in N#CC(O)(CCl)CC1CC1 86.1, N-O in NO 63.6; ΔH 128.7 - 149.7 = -21.0 kcal/mol

N#CC(N)(Cl)CC1CO1 + Cl → NCl + N#CC(Cl)CC1CO1; broken N-C in N#CC(N)(Cl)CC1CO1 80.9, Cl-H in Cl 103.0; formed N-Cl in NCl 61.3, C-H in N#CC(Cl)CC1CO1 89.7; ΔH 183.9 - 151.0 = 32.9 kcal/mol